Relaxed molecules, calculated positions (Å). Atoms in no particular order

atom x y z
C1 4.026 1.171 2.892
C2 2.636 0.823 2.439
O3 -3.865 1.287 -3.227
H4 -1.709 -1.062 1.626
H5 -2.861 0.811 -0.987
C6 -1.326 -0.224 1.039
C7 -1.337 -1.313 -3.140
H8 -3.701 0.507 -5.333
C9 -2.186 0.034 -1.320
O10 -3.063 -0.030 -4.848
C11 0.048 0.141 1.542
H12 0.186 1.924 0.354
C13 -0.477 -1.946 -2.248
C14 -1.332 -0.596 -0.425
H15 2.436 2.523 1.146
C16 1.960 1.625 1.518
H17 -2.012 0.610 1.192
H18 2.494 -0.955 3.628
H19 0.194 -2.716 -2.601
C20 0.718 -0.656 2.464
H21 0.235 -1.547 2.848
H22 4.210 0.815 3.903
C23 -3.122 0.402 -3.570
C24 -2.190 -0.319 -2.671
C25 0.689 1.289 1.073
H26 -1.344 -1.581 -4.185
H27 4.185 2.248 2.874
H28 0.211 -2.074 -0.222
C29 -0.472 -1.587 -0.906
C30 1.995 -0.321 2.906
H31 4.772 0.715 2.240

Bonds of each atom but hydrogen, with their lengths:
C1: C2 1.503, H22 1.088, H27 1.089, H31 1.091
C2: C1 1.503, C16 1.396, C30 1.392
O3: C23 1.205
C6: H4 1.092, C11 1.508, C14 1.511, H17 1.091
C7: C13 1.391, C24 1.391, H26 1.079
C9: H5 1.082, C14 1.388, C24 1.396
O10: H8 0.965, C23 1.350
C11: C6 1.508, C20 1.391, C25 1.396
C13: C7 1.391, H19 1.081, C29 1.389
C14: C6 1.511, C9 1.388, C29 1.398
C16: C2 1.396, H15 1.082, C25 1.388
C20: C11 1.391, H21 1.084, C30 1.392
C23: O3 1.205, O10 1.350, C24 1.482
C24: C7 1.391, C9 1.396, C23 1.482
C25: C11 1.396, H12 1.083, C16 1.388
C29: C13 1.389, C14 1.398, H28 1.082
C30: C2 1.392, H18 1.083, C20 1.392

Double bond: O3=C23
Aromatic bonds: C2:C16, C2:C30, C7:C13, C7:C24, C9:C14, C9:C24, C11:C20, C11:C25, C13:C29, C14:C29, C16:C25, C20:C30

SMILES: Cc1ccc(Cc2cccc(C(=O)O)c2)cc1

Atoms in the order of the SMILES: C1, C2, C30, C20, C11, C6, C14, C29, C13, C7, C24, C23, O3, O10, C9, C25, C16

atom x y z
H1 -0.760 0.838 -0.865
O2 1.055 -1.579 -0.178
C3 -0.331 0.391 0.031
N4 1.746 1.771 0.814
H5 -1.103 0.412 0.798
C6 0.002 -1.055 -0.269
Cl7 -1.446 -1.930 -0.799
C8 0.836 1.151 0.467

Bonds of each atom but hydrogen, with their lengths:
O2: C6 1.180
C3: H1 1.089, H5 1.088, C6 1.514, C8 1.459
N4: C8 1.155
C6: O2 1.180, C3 1.514, Cl7 1.773
Cl7: C6 1.773
C8: C3 1.459, N4 1.155

Double bond: O2=C6
Triple bond: N4#C8

SMILES: N#CCC(=O)Cl

Atoms in the order of the SMILES: N4, C8, C3, C6, O2, Cl7

atom x y z
H1 -2.762 0.680 -1.559
H2 -1.481 -2.463 -3.096
H3 2.577 2.155 4.402
C4 1.825 1.851 3.689
H5 -3.159 -0.682 -2.618
C6 -2.596 -0.382 -1.732
H7 0.145 -2.388 -2.400
C8 -0.906 -2.169 -2.217
N9 1.540 0.867 0.367
C10 -0.341 -0.292 -0.672
C11 2.100 0.989 2.712
H12 -0.665 -0.736 0.263
H13 -0.728 -0.102 -2.741
H14 0.110 0.952 1.933
H15 1.027 0.969 -1.643
H16 1.000 -0.559 1.754
H17 -3.000 -0.929 -0.879
C18 1.097 0.529 1.705
H19 0.832 2.269 3.802
H20 3.101 0.586 2.610
C21 0.716 0.531 -0.702
C22 -1.109 -0.688 -1.899
H23 1.912 1.802 0.303
H24 -1.236 -2.786 -1.379

Bonds of each atom but hydrogen, with their lengths:
C4: H3 1.080, C11 1.332, H19 1.083
C6: H1 1.089, H5 1.092, H17 1.091, C22 1.527
C8: H2 1.091, H7 1.089, C22 1.528, H24 1.092
N9: C18 1.449, C21 1.391, H23 1.008
C10: H12 1.085, C21 1.340, C22 1.501
C11: C4 1.332, C18 1.494, H20 1.084
C18: N9 1.449, C11 1.494, H14 1.098, H16 1.093
C21: N9 1.391, C10 1.340, H15 1.084
C22: C6 1.527, C8 1.528, C10 1.501, H13 1.094

Double bonds: C4=C11, C10=C21

C21=C10 E: N9 and C22 on opposite sides

SMILES: C=CCN/C=C/C(C)C

Atoms in the order of the SMILES: C4, C11, C18, N9, C21, C10, C22, C8, C6

atom x y z
C1 -2.965 -0.398 1.980
F2 -4.037 -0.794 2.691
C3 0.434 0.904 -0.287
H4 4.004 -1.251 0.555
C5 2.019 -1.197 -0.446
C6 1.855 -1.610 0.998
H7 -1.157 0.642 -2.802
H8 1.115 1.404 0.406
H9 0.805 2.599 -1.572
C10 -2.181 0.629 2.469
C11 3.034 -0.781 0.595
H12 -3.315 -1.842 0.447
C13 -2.680 -1.038 0.788
C14 0.006 1.874 -1.412
C15 -0.750 0.407 0.517
H16 -0.902 2.419 -1.160
C17 0.799 -0.142 -2.361
H18 3.044 0.258 0.891
H19 1.072 -1.132 1.568
H20 2.022 -2.650 1.234
H21 -2.435 1.100 3.407
H22 -1.319 -1.133 -0.862
H23 -0.447 1.826 2.097
H24 0.139 1.537 -3.575
C25 -0.131 0.999 -2.667
H26 1.135 -0.854 -3.103
C27 -1.074 1.025 1.726
C28 -1.566 -0.629 0.063
H29 2.344 -1.977 -1.120
C30 1.133 -0.196 -1.065

Bonds of each atom but hydrogen, with their lengths:
C1: F2 1.346, C10 1.381, C13 1.383
F2: C1 1.346
C3: H8 1.093, C14 1.546, C15 1.515, C30 1.518
C5: C6 1.511, C11 1.512, H29 1.081, C30 1.473
C6: C5 1.511, C11 1.497, H19 1.080, H20 1.079
C10: C1 1.381, H21 1.080, C27 1.391
C11: H4 1.079, C5 1.512, C6 1.497, H18 1.080
C13: C1 1.383, H12 1.080, C28 1.391
C14: C3 1.546, H9 1.091, H16 1.089, C25 1.536
C15: C3 1.515, C27 1.396, C28 1.395
C17: C25 1.503, H26 1.082, C30 1.339
C25: H7 1.095, C14 1.536, C17 1.503, H24 1.089
C27: C10 1.391, C15 1.396, H23 1.083
C28: C13 1.391, C15 1.395, H22 1.082
C30: C3 1.518, C5 1.473, C17 1.339

Double bond: C17=C30
Aromatic bonds: C1:C10, C1:C13, C10:C27, C13:C28, C15:C27, C15:C28

SMILES: Fc1ccc([C@@H]2CCC=C2C2CC2)cc1

Atoms in the order of the SMILES: F2, C1, C10, C27, C15, C3, C14, C25, C17, C30, C5, C6, C11, C28, C13

atom x y z
S1 -1.787 -2.326 1.905
O2 0.492 1.625 1.776
C3 1.541 -0.167 -1.561
H4 -2.276 -2.541 0.677
H5 -0.692 -1.322 -0.686
C6 1.086 -0.163 -0.128
H7 -1.527 1.149 -0.002
C8 -0.412 -1.371 1.411
H9 2.580 0.155 -1.733
O10 0.821 -0.452 -2.488
H11 -1.107 2.844 -0.376
H12 0.187 -1.039 2.250
H13 -0.713 1.559 -1.555
S14 0.769 1.634 0.323
C15 -0.814 1.805 -0.498
H16 1.936 -0.364 0.526
C17 -0.084 -1.026 0.161

Bonds of each atom but hydrogen, with their lengths:
S1: H4 1.339, C8 1.745
O2: S14 1.479
C3: C6 1.504, H9 1.101, O10 1.208
C6: C3 1.504, S14 1.880, H16 1.091, C17 1.482
C8: S1 1.745, H12 1.083, C17 1.338
O10: C3 1.208
S14: O2 1.479, C6 1.880, C15 1.791
C15: H7 1.088, H11 1.086, H13 1.090, S14 1.791
C17: H5 1.084, C6 1.482, C8 1.338

Double bonds: O2=S14, C3=O10, C8=C17

C6 [C@H]: H16, C3, C17 anticlockwise seen from S14
C17=C8 E: C6 and S1 on opposite sides

SMILES: C[S@@](=O)[C@H](C=O)/C=C/S

Atoms in the order of the SMILES: C15, S14, O2, C6, C3, O10, C17, C8, S1

atom x y z
N1 1.068 -0.867 -1.270
P2 -0.628 1.160 1.117
C3 1.075 1.829 1.004
H4 2.225 -1.414 -2.900
H5 1.070 2.883 1.281
H6 -1.116 -1.205 1.047
H7 -1.248 -0.523 -2.605
C8 -0.767 0.986 2.939
H9 1.763 1.288 1.655
H10 0.509 -1.769 -3.122
Cl11 -2.030 -2.491 -1.586
C12 -1.386 -0.818 -1.571
C13 1.220 -1.052 -2.707
H14 -0.816 1.976 3.392
C15 -0.266 -0.610 0.702
H16 1.429 1.746 -0.023
H17 -1.684 0.454 3.191
H18 1.104 -0.100 -3.229
H19 -2.141 -0.191 -1.108
C20 -0.104 -0.784 -0.777
H21 0.086 0.449 3.357
H22 0.637 -0.945 1.212

Bonds of each atom but hydrogen, with their lengths:
N1: C13 1.457, C20 1.274
P2: C3 1.833, C8 1.836, C15 1.854
C3: P2 1.833, H5 1.090, H9 1.091, H16 1.089
C8: P2 1.836, H14 1.090, H17 1.090, H21 1.091
Cl11: C12 1.793
C12: H7 1.084, Cl11 1.793, H19 1.085, C20 1.508
C13: N1 1.457, H4 1.086, H10 1.092, H18 1.092
C15: P2 1.854, H6 1.093, C20 1.498, H22 1.090
C20: N1 1.274, C12 1.508, C15 1.498

Double bond: N1=C20

N1=C20 Z: C13 and C12 on the same side

SMILES: C/N=C(\CCl)CP(C)C

Atoms in the order of the SMILES: C13, N1, C20, C12, Cl11, C15, P2, C3, C8